Computed reaction enthalpies from bond strengths (isolated molecules, 298.15 K, bond dissociation enthalpies in kJ/mol, machine-learned potential, ±2 kJ/mol):

COc1ccc(SC)s1 + hydrogen ([H][H]) -> methanethiol (CS) + 2-methoxythiophene (COc1cccs1)
Broken: S-C in COc1ccc(SC)s1 383.4, H-H in hydrogen ([H][H]) 435.4
Formed: S-H in methanethiol (CS) 360.3, C-H in 2-methoxythiophene (COc1cccs1) 493.2
ΔH = 818.8 - 853.5 = -34.7 kJ/mol